## Conformers, computed (isolated molecules, atoms numbered as in the SMILES, hydrogens last, ±0.4 kJ/mol)

### c1ccc(SC[C@]23CCCCC[C@H]2CCO3)cc1

| conformer | shape | relative energy (kJ/mol) |
| --- | --- | --- |
| 1 | C3-C4-S5-C6 -127°; C4-S5-C6-C7 92°; S5-C6-C7-C8 69° | 0.0 |
| 2 | C3-C4-S5-C6 -33°; C4-S5-C6-C7 102°; S5-C6-C7-C8 -174° | 1.2 |
| 3 | C3-C4-S5-C6 -178°; C4-S5-C6-C7 178°; S5-C6-C7-C8 70° | 3.1 |
| 4 | C3-C4-S5-C6 -53°; C4-S5-C6-C7 -96°; S5-C6-C7-C8 -169° | 3.5 |
| 5 | C3-C4-S5-C6 -149°; C4-S5-C6-C7 72°; S5-C6-C7-C8 175° | 3.8 |

### c1ccc(SC[C@]23CCCCC[C@@H]2CCO3)cc1

| conformer | shape | relative energy (kJ/mol) |
| --- | --- | --- |
| 1 | C3-C4-S5-C6 -69°; C4-S5-C6-C7 -85°; S5-C6-C7-C8 -63° | 0.0 |
| 2 | C3-C4-S5-C6 -122°; C4-S5-C6-C7 97°; S5-C6-C7-C8 -60° | 3.1 |
| 3 | C3-C4-S5-C6 134°; C4-S5-C6-C7 -104°; S5-C6-C7-C8 -166° | 5.2 |
| 4 | C3-C4-S5-C6 171°; C4-S5-C6-C7 -174°; S5-C6-C7-C8 -172° | 7.8 |

### C=Cc1c(NC)cc(/C=N/O)cc1C(=O)Oc1ncc[nH]1

| conformer | shape | relative energy (kJ/mol) |
| --- | --- | --- |
| 1 | C1-C2-C3-C4 50°; C3-C4-N5-C6 162°; C7-C8-C9-N10 0°; C9-N10-O11-H31 -180°; C12-C13-C14-O15 -166°; hydrogen bond N21-H···O15 2.02 Å | 0.0 |
| 2 | C1-C2-C3-C4 82°; C3-C4-N5-C6 -168°; C7-C8-C9-N10 1°; C9-N10-O11-H31 -180°; C12-C13-C14-O15 -28°; hydrogen bond N21-H···O15 2.03 Å | 2.5 |
| 3 | C1-C2-C3-C4 52°; C3-C4-N5-C6 163°; C7-C8-C9-N10 -2°; C9-N10-O11-H31 179°; C12-C13-C14-O15 18°; hydrogen bond N21-H···O15 2.02 Å | 3.4 |
| 4 | C1-C2-C3-C4 -63°; C3-C4-N5-C6 -162°; C7-C8-C9-N10 -178°; C9-N10-O11-H31 -180°; C12-C13-C14-O15 28°; hydrogen bond N21-H···O15 2.03 Å | 6.1 |

### CON[C@H]1CC[C@@H]2NCc3[nH]nnc3[C@@]21CN

| conformer | shape | relative energy (kJ/mol) |
| --- | --- | --- |
| 1 | C1-O2-N3-C4 -128°; O2-N3-C4-C5 74°; C14-C15-C16-N17 -62°; C15-C16-N17-H34 55° | 0.0 |
| 2 | C1-O2-N3-C4 118°; O2-N3-C4-C5 62°; C14-C15-C16-N17 58°; C15-C16-N17-H34 171° | 0.0 |
| 3 | C1-O2-N3-C4 -132°; O2-N3-C4-C5 74°; C14-C15-C16-N17 -62°; C15-C16-N17-H34 -62° | 2.3 |
| 4 | C1-O2-N3-C4 134°; O2-N3-C4-C5 -63°; C14-C15-C16-N17 -58°; C15-C16-N17-H34 -65° | 4.9 |
| 5 | C1-O2-N3-C4 137°; O2-N3-C4-C5 157°; C14-C15-C16-N17 56°; C15-C16-N17-H34 -74° | 5.5 |

### CSc1cccnc1

| conformer | shape | relative energy (kJ/mol) |
| --- | --- | --- |
| 1 | C1-S2-C3-C4 180° | 0.0 |
| 2 | C1-S2-C3-C4 58° | 3.5 |

15
CSc1cccnc1 conformer 1, 0.0 kJ/mol
C -2.119 -1.782 -0.501
S -0.481 -1.617 -1.219
C 0.193 -0.258 -0.336
C 1.495 0.135 -0.656
C 2.055 1.204 0.019
C 1.302 1.852 0.994
N 0.060 1.492 1.312
C -0.476 0.458 0.657
H -2.721 -0.895 -0.680
H -2.065 -1.997 0.564
H -2.574 -2.628 -1.010
H 2.049 -0.393 -1.421
H 3.058 1.536 -0.205
H 1.711 2.692 1.539
H -1.486 0.200 0.942

15
CSc1cccnc1 conformer 2, 3.5 kJ/mol
C -1.858 -1.768 -0.853
S -0.633 -2.019 0.450
C 0.231 -0.481 0.374
C -0.403 0.746 0.555
C 0.361 1.902 0.508
C 1.733 1.789 0.307
N 2.359 0.622 0.147
C 1.611 -0.483 0.171
H -1.367 -1.553 -1.798
H -2.550 -0.970 -0.599
H -2.410 -2.701 -0.936
H -1.468 0.792 0.737
H -0.091 2.874 0.637
H 2.357 2.672 0.274
H 2.127 -1.423 0.025

### C1CSCC[C@H](C[C@H]2CCCC[C@H]3CCCC[C@H]32)C1

| conformer | shape | relative energy (kJ/mol) |
| --- | --- | --- |
| 1 | C5-C6-C7-C8 -180°; C6-C7-C8-C9 173°; C12 on C13 axial; C8 on C18 equatorial | 0.0 |
| 2 | C5-C6-C7-C8 62°; C6-C7-C8-C9 74°; C12 on C13 axial; C8 on C18 equatorial | 3.7 |
| 3 | C5-C6-C7-C8 54°; C6-C7-C8-C9 68°; C12 on C13 axial; C8 on C18 equatorial | 5.4 |
| 4 | C5-C6-C7-C8 173°; C6-C7-C8-C9 97°; C12 on C13 axial; C8 on C18 equatorial | 5.9 |
| 5 | C5-C6-C7-C8 166°; C6-C7-C8-C9 95°; C12 on C13 axial; C8 on C18 equatorial | 9.3 |